Bond strengths, computed (gas phase, 298.15 K, ±0.03 eV)

Cc1ccc(C=COCc2ccccc2)cc1

bond,radicals formed,bond dissociation enthalpy (eV)
C-C,methyl radical ([CH3]) + [c]1ccc(C=COCc2ccccc2)cc1,4.482
C-C,Cc1cc[c]cc1 + [CH]=COCc1ccccc1,5.094
C-O,[CH]=Cc1ccc(C)cc1 + [O]Cc1ccccc1,4.337
C-O,Cc1ccc(C=C[O])cc1 + benzyl radical ([CH2]c1ccccc1),1.886
C-C,[CH2]OC=Cc1ccc(C)cc1 + phenyl radical ([c]1ccccc1),4.351
C-H,[CH2]c1ccc(C=COCc2ccccc2)cc1 + hydrogen atom ([H]),3.811
C-H,Cc1[c]cc(C=COCc2ccccc2)cc1 + hydrogen atom ([H]),4.869
C-H,Cc1c[c]c(C=COCc2ccccc2)cc1 + hydrogen atom ([H]),4.879
C-H,Cc1ccc([C]=COCc2ccccc2)cc1 + hydrogen atom ([H]),4.458
C-H,Cc1ccc(C=[C]OCc2ccccc2)cc1 + hydrogen atom ([H]),4.702
C-H,Cc1ccc(C=CO[CH]c2ccccc2)cc1 + hydrogen atom ([H]),3.658
C-H,Cc1ccc(C=COCc2[c]cccc2)cc1 + hydrogen atom ([H]),4.876
C-H,Cc1ccc(C=COCc2c[c]ccc2)cc1 + hydrogen atom ([H]),4.884
C-H,Cc1ccc(C=COCc2cc[c]cc2)cc1 + hydrogen atom ([H]),4.896

Cc1ccc(COC=CC(=O)O)cc1

bond,radicals formed,bond dissociation enthalpy (eV)
C-C,methyl radical ([CH3]) + O=C(O)C=COCc1cc[c]cc1,4.492
C-C,Cc1cc[c]cc1 + [CH2]OC=CC(=O)O,4.428
C-O,[CH2]c1ccc(C)cc1 + [O]C=CC(=O)O,2.425
C-O,Cc1ccc(C[O])cc1 + [CH]=CC(=O)O,4.536
C-C,[CH]=COCc1ccc(C)cc1 + O=[C]O,4.705
C-O,Cc1ccc(COC=C[C]=O)cc1 + hydroxyl radical ([OH]),4.675
C-H,[CH2]c1ccc(COC=CC(=O)O)cc1 + hydrogen atom ([H]),3.882
C-H,Cc1[c]cc(COC=CC(=O)O)cc1 + hydrogen atom ([H]),4.889
C-H,Cc1c[c]c(COC=CC(=O)O)cc1 + hydrogen atom ([H]),4.881
C-H,Cc1ccc([CH]OC=CC(=O)O)cc1 + hydrogen atom ([H]),3.745
C-H,Cc1ccc(CO[C]=CC(=O)O)cc1 + hydrogen atom ([H]),4.833
C-H,Cc1ccc(COC=[C]C(=O)O)cc1 + hydrogen atom ([H]),4.930
O-H,Cc1ccc(COC=CC([O])=O)cc1 + hydrogen atom ([H]),4.738

Cc1ccc(COC=CCC(=O)O)cc1

bond,radicals formed,bond dissociation enthalpy (eV)
C-C,methyl radical ([CH3]) + O=C(O)CC=COCc1cc[c]cc1,4.485
C-C,Cc1cc[c]cc1 + [CH2]OC=CCC(=O)O,4.361
C-O,[CH2]c1ccc(C)cc1 + [O]C=CCC(=O)O,2.147
C-O,Cc1ccc(C[O])cc1 + [CH]=CCC(=O)O,4.363
C-C,[CH]=COCc1ccc(C)cc1 + [CH2]C(=O)O,4.236
C-C,[CH2]C=COCc1ccc(C)cc1 + O=[C]O,3.333
C-O,Cc1ccc(COC=CC[C]=O)cc1 + hydroxyl radical ([OH]),4.725
C-H,[CH2]c1ccc(COC=CCC(=O)O)cc1 + hydrogen atom ([H]),3.881
C-H,Cc1[c]cc(COC=CCC(=O)O)cc1 + hydrogen atom ([H]),4.873
C-H,Cc1c[c]c(COC=CCC(=O)O)cc1 + hydrogen atom ([H]),4.875
C-H,Cc1ccc([CH]OC=CCC(=O)O)cc1 + hydrogen atom ([H]),3.720
C-H,Cc1ccc(CO[C]=CCC(=O)O)cc1 + hydrogen atom ([H]),4.695
C-H,Cc1ccc(COC=[C]CC(=O)O)cc1 + hydrogen atom ([H]),4.786
C-H,Cc1ccc(COC=C[CH]C(=O)O)cc1 + hydrogen atom ([H]),3.432
O-H,Cc1ccc(COC=CCC([O])=O)cc1 + hydrogen atom ([H]),4.727

ClCC=COCCl

bond,radicals formed,bond dissociation enthalpy (eV)
C-Cl,chlorine atom ([Cl]) + [CH2]C=COCCl,2.975
C-C,[CH2]Cl + [CH]=COCCl,4.358
C-O,[CH]=CCCl + [O]CCl,4.295
C-O,[O]C=CCCl + [CH2]Cl,2.703
C-Cl,[CH2]OC=CCCl + chlorine atom ([Cl]),3.591
C-H,Cl[CH]C=COCCl + hydrogen atom ([H]),3.643
C-H,ClC[C]=COCCl + hydrogen atom ([H]),4.806
C-H,ClCC=[C]OCCl + hydrogen atom ([H]),4.822
C-H,Cl[CH]OC=CCCl + hydrogen atom ([H]),4.222